## Electron affinities of radicals, calculated (isolated molecules, 298.15 K, ±0.4 kcal/mol)

| radical | anion | electron affinity (kcal/mol) |
| --- | --- | --- |
| N#C[C]1CCCO1 | N#C[C-]1CCCO1 | 22.9 |